Enthalpies of homolysis (computed, isolated molecules, 298.15 K, ±0.4 kcal/mol)

**CSCOCCl**

bond	radicals formed	enthalpy of homolysis (kcal/mol)
C-S	C[S] + [CH2]OCCl	72.9
C-S	methyl radical, [CH3] + [S]COCCl	74.3
C-O	[CH2]SC + [O]CCl	79.5
C-Cl	[CH2]OCSC + chlorine atom, [Cl]	83.9
C-O	CSC[O] + [CH2]Cl	85.4
C-H	[CH2]SCOCCl + hydrogen atom, [H]	95.0
C-H	CS[CH]OCCl + hydrogen atom, [H]	95.1
C-H	CSCO[CH]Cl + hydrogen atom, [H]	98.4

**CS(=O)C1C2C=CC21**

bond	radicals formed	enthalpy of homolysis (kcal/mol)
C-S	methyl radical, [CH3] + O=[S]C1C2C=CC21	53.9
C-S	C[S]=O + [CH]1C2C=CC12	59.6
C-H	[CH2]S(=O)C1C2C=CC21 + hydrogen atom, [H]	102.1
C-H	CS(=O)[C]1C2C=CC12 + hydrogen atom, [H]	103.3
C-H	CS(=O)C1C2[C]=CC21 + hydrogen atom, [H]	110.6
C-H	CS(=O)C1[C]2C=CC21 + hydrogen atom, [H]	113.0